Enthalpies of homolysis of CC(=O)c1ncccc1CN (calculated, isolated molecules, 298.15 K, machine-learned potential, ±0.5 kcal/mol)

{"bond": "C-C", "radicals_formed": "methyl radical ([CH3]) + NCc1cccnc1[C]=O", "enthalpy_of_homolysis_kcal_per_mol": 87.8}
{"bond": "C-C", "radicals_formed": "acetyl radical (C[C]=O) + NCc1[c]nccc1", "enthalpy_of_homolysis_kcal_per_mol": 92.5}
{"bond": "C-C", "radicals_formed": "CC(=O)c1[c]cccn1 + [CH2]N", "enthalpy_of_homolysis_kcal_per_mol": 96.9}
{"bond": "C-N", "radicals_formed": "[CH2]c1cccnc1C(C)=O + amino radical ([NH2])", "enthalpy_of_homolysis_kcal_per_mol": 74.6}
{"bond": "C-H", "radicals_formed": "[CH2]C(=O)c1ncccc1CN + hydrogen atom ([H])", "enthalpy_of_homolysis_kcal_per_mol": 96.0}
{"bond": "C-H", "radicals_formed": "CC(=O)c1n[c]ccc1CN + hydrogen atom ([H])", "enthalpy_of_homolysis_kcal_per_mol": 107.7}
{"bond": "C-H", "radicals_formed": "CC(=O)c1nc[c]cc1CN + hydrogen atom ([H])", "enthalpy_of_homolysis_kcal_per_mol": 113.2}
{"bond": "C-H", "radicals_formed": "CC(=O)c1ncc[c]c1CN + hydrogen atom ([H])", "enthalpy_of_homolysis_kcal_per_mol": 112.1}
{"bond": "C-H", "radicals_formed": "CC(=O)c1ncccc1[CH]N + hydrogen atom ([H])", "enthalpy_of_homolysis_kcal_per_mol": 77.3}
{"bond": "N-H", "radicals_formed": "CC(=O)c1ncccc1C[NH] + hydrogen atom ([H])", "enthalpy_of_homolysis_kcal_per_mol": 99.6}